## Isomers (computed, isolated molecules, 298.15 K)

### C14H14O2 (±1.1 kJ/mol)

| isomer | ΔH relative to the lowest isomer listed (kJ/mol) |
| --- | --- |
| CC#CC(=O)/C=C\[C@H](O)Cc1ccccc1 | 4 |
| CC#CC(=O)/C=C/[C@H](O)Cc1ccccc1 | 0 |

### C13H21N3O (±1.1 kJ/mol)

| isomer | ΔH relative to the lowest isomer listed (kJ/mol) |
| --- | --- |
| C[C@H]1CCCC[C@@]1(/C=N\c1ccno1)N(C)C | 34 |
| C[C@H]1CCCC[C@]1(/C=N\c1ccno1)N(C)C | 32 |
| C[C@H]1CCCC[C@@]1(/C=N/c1ccno1)N(C)C | 3 |
| C[C@H]1CCCC[C@]1(/C=N/c1ccno1)N(C)C | 0 |

### C7H6OS (±0.8 kJ/mol)

| isomer | ΔH relative to the lowest isomer listed (kJ/mol) |
| --- | --- |
| O=C/C=C\c1cccs1 | 17 |
| O=C/C=C/c1cccs1 | 0 |

### C8H10N2O3 (±2 kJ/mol)

| isomer | ΔH relative to the lowest isomer listed (kJ/mol) |
| --- | --- |
| CN(/C=C/c1ccco1)C[N+](=O)[O-] | 424 |
| CC(=O)N/C=C/C=C/C=C/[N+](=O)[O-] | 371 |
| NCCC(=O)O/N=C\c1ccco1 | 246 |
| CC(=O)NCOC(=O)/C=C/CC#N | 41 |
| NC(=O)CNC(=O)Cc1ccco1 | 0 |

### C8H10N4O3 (±1 kJ/mol)

| isomer | ΔH relative to the lowest isomer listed (kJ/mol) |
| --- | --- |
| O=[N+]([O-])/C(=C\[C@H]1CCCO1)c1nnc[nH]1 | 10 |
| O=[N+]([O-])/C(=C/[C@H]1CCCO1)c1nnc[nH]1 | 0 |

### C14H15NO3 (±3 kJ/mol)

| isomer | ΔH relative to the lowest isomer listed (kJ/mol) |
| --- | --- |
| C#C[C@@]12CCC[C@]1(C(=O)Oc1ccon1)CCC2 | 281 |
| COC(=O)[C@@]1(C#Cc2ncco2)C[C@@H]2CC[C@@H]2C1 | 262 |
| O=C(O)Cc1cccc(CCCc2ccno2)c1 | 59 |
| O=C(O)[C@]1(C(=O)Nc2ccccc2)C[C@@H]2CC[C@@H]21 | 43 |
| O=C(OC1CCCCC1)c1nccc2ccoc12 | 0 |